# Proton affinities (calculated, gas phase, 298.15 K, ±3 kJ/mol)

## CNC(=O)c1c(Cl)cccc1CC(=O)c1cc(N)ncn1

ion formed: atom; proton affinity (kJ/mol)
CNC(=O)c1c(Cl)cccc1CC(=O)c1cc(N)nc[nH+]1: N; 1015
CNC(=[OH+])c1c(Cl)cccc1CC(=O)c1cc(N)ncn1: O; 968
CNC(=O)c1c(Cl)cccc1CC(=O)c1cc(N)[nH+]cn1: N; 937
CNC(=O)c1c(Cl)cccc1CC(=O)c1cc([NH3+])ncn1: N; 855

## CNC(=O)n1nc(F)c(CC(OC(=O)n2cnnc2)OC(C)C)n1

CNC(=O)n1nc(F)c(CC(OC(=O)n2cn[nH+]c2)OC(C)C)n1: N; 971
CNC(=[OH+])n1nc(F)c(CC(OC(=O)n2cnnc2)OC(C)C)n1: O; 893
CNC(=O)n1nc(F)c(CC(OC(=O)n2cnnc2)OC(C)C)[nH+]1: N; 870
CNC(=O)n1nc(CC(OC(=O)n2cnnc2)OC(C)C)c(F)[nH+]1: N; 856
CNC(=O)n1nc(F)c(CC(OC(=[OH+])n2cnnc2)OC(C)C)n1: O; 842
CNC(=O)n1nc(F)c(CC(OC(=O)n2cnnc2)[OH+]C(C)C)n1: O; 830

## CNC(Br)(SC)c1nsnc1C(=O)OCC=NO

C[NH2+]C(Br)(SC)c1nsnc1C(=O)OCC=NO: N; 920
CNC(Br)(SC)c1nsnc1C(=O)OCC=[NH+]O: N; 883
CNC(Br)(SC)c1nsnc1C(=[OH+])OCC=NO: O; 871
CNC(Br)(SC)c1[nH+]snc1C(=O)OCC=NO: N; 861
CNC(Br)([SH+]C)c1nsnc1C(=O)OCC=NO: S; 852
CNC(Br)(SC)c1ns[nH+]c1C(=O)OCC=NO: N; 848

## CNC(C(C)(c1cn[nH]n1)C(N)C(C)C)S(C)(=O)=O

CNC(C(C)(c1cn[nH]n1)C([NH3+])C(C)C)S(C)(=O)=O: N; 984
C[NH2+]C(C(C)(c1cn[nH]n1)C(N)C(C)C)S(C)(=O)=O: N; 976
CNC(C(C)(c1c[nH+][nH]n1)C(N)C(C)C)S(C)(=O)=O: N; 887

## CNC(C(N)=O)C(C)(C)c1n[nH]cc1NC(=O)Nc1ccncn1

C[NH2+]C(C(N)=O)C(C)(C)c1n[nH]cc1NC(=O)Nc1ccncn1: N; 998
CNC(C(N)=O)C(C)(C)c1n[nH]cc1NC(=O)Nc1ccnc[nH+]1: N; 989
CNC(C(N)=O)C(C)(C)c1n[nH]cc1NC(=[OH+])Nc1ccncn1: O; 976
CNC(C(N)=[OH+])C(C)(C)c1n[nH]cc1NC(=O)Nc1ccncn1: O; 955
CNC(C(N)=O)C(C)(C)c1[nH+][nH]cc1NC(=O)Nc1ccncn1: N; 950
CNC(C(N)=O)C(C)(C)c1n[nH]cc1NC(=O)Nc1cc[nH+]cn1: N; 944

## CNC(C(N)=O)P(C)c1cccc(P(C)C)c1

CNC(C(N)=O)P(C)c1cccc([PH+](C)C)c1: P; 984
C[NH2+]C(C(N)=O)P(C)c1cccc(P(C)C)c1: N; 976
CNC(C(N)=O)[PH+](C)c1cccc(P(C)C)c1: P; 966
CNC(C(N)=[OH+])P(C)c1cccc(P(C)C)c1: O; 937

## CNC(C)(C)C1CC1(Br)C(C)COC(=O)C1(C(F)(F)F)CC1

C[NH2+]C(C)(C)C1CC1(Br)C(C)COC(=O)C1(C(F)(F)F)CC1: N; 988
CNC(C)(C)C1CC1(Br)C(C)COC(=[OH+])C1(C(F)(F)F)CC1: O; 842

## CNC(C)(C)c1c(C)ccc2c1C(C#N)C(C(C)=O)C2

C[NH2+]C(C)(C)c1c(C)ccc2c1C(C#N)C(C(C)=O)C2: N; 983
CNC(C)(C)c1c(C)ccc2c1C(C#N)C(C(C)=[OH+])C2: O; 865

## CNC(C)N(C#CS(N)(=O)=O)c1c(OCC(F)F)noc1F

C[NH2+]C(C)N(C#CS(N)(=O)=O)c1c(OCC(F)F)noc1F: N; 942
CNC(C)N(C#CS(N)(=O)=[OH+])c1c(OCC(F)F)noc1F: O; 854
CNC(C)N(C#CS(N)(=O)=O)c1c(OCC(F)F)[nH+]oc1F: N; 854

## CNC(C)N(C)C1CCCSC1C(=O)OC

C[NH2+]C(C)N(C)C1CCCSC1C(=O)OC: N; 1009
CNC(C)[NH+](C)C1CCCSC1C(=O)OC: N; 1003
CNC(C)N(C)C1CCC[SH+]C1C(=O)OC: S; 875